# Isomers, calculated (isolated molecules, 298.15 K)

## C10H12ClNO3 (±0.2 kcal/mol)

| isomer | ΔH relative to the lowest isomer listed (kcal/mol) |
| --- | --- |
| NC(=O)C[C@@H](O)[C@H](O)c1ccc(Cl)cc1 | 0.7 |
| NC(=O)C[C@@H](O)[C@@H](O)c1ccc(Cl)cc1 | 0.0 |

## C12H16N2O5 (±0.8 kcal/mol)

| isomer | ΔH relative to the lowest isomer listed (kcal/mol) |
| --- | --- |
| C[C@@H]1CCC[C@H]([C@@H](C(=O)O)C(=O)c2nonc2O)C1 | 24.5 |
| COC(=O)[C@@]1(C(=O)Oc2cnco2)CC[C@H](CN)C1 | 0.0 |

## C17H29NS (±0.8 kcal/mol)

| isomer | ΔH relative to the lowest isomer listed (kcal/mol) |
| --- | --- |
| C(=C\[C@@H]1CCCC[C@@H]2CS[C@H]21)/[C@H]1CCCCCNC1 | 26.2 |
| C[C@@H]([C@@H]1CC[C@H]2CCCS[C@H]2N1)[C@@]12CCC[C@@H]1CC2 | 0.0 |